# Isomers of C7H6N2O5 (computed, gas phase, 298.15 K, ±1 kJ/mol)

isomer: relative enthalpy (kJ/mol)
- O=C(Cc1ccco1)O/N=C/[N+](=O)[O-]: 0
- O=C(Cc1ccco1)O/N=C\[N+](=O)[O-]: 7